## Reaction enthalpies from bond strengths (calculated, gas phase, 298.15 K, bond dissociation enthalpies in kJ/mol, machine-learned potential, ±2 kJ/mol)

c1ccc(N2CCCC2)cc1 + Br -> BrC1CCCN1c1ccccc1 + [H][H]; broken C-H in c1ccc(N2CCCC2)cc1 374, Br-H in Br 365; formed C-Br in BrC1CCCN1c1ccccc1 281, H-H in [H][H] 435; ΔH 739 - 716 = 23 kJ/mol

C#CC(N)C(=O)NC + Cl -> C#CC(N)C(=O)NCCl + [H][H]; broken C-H in C#CC(N)C(=O)NC 392, Cl-H in Cl 431; formed C-Cl in C#CC(N)C(=O)NCCl 326, H-H in [H][H] 435; ΔH 823 - 761 = 62 kJ/mol

C#CC(N)C(=O)NCC(C)(C)C + S -> CC(C)(C)S + C#CC(N)C(=O)NC; broken C-C in C#CC(N)C(=O)NCC(C)(C)C 342, S-H in S 380; formed C-S in CC(C)(C)S 305, C-H in C#CC(N)C(=O)NC 392; ΔH 722 - 697 = 25 kJ/mol